# Calculated enthalpies of isomers of C16H18N2OS (gas phase, 298.15 K, from a machine-learned potential, ±1.3 kJ/mol)

isomer                                     relative enthalpy (kJ/mol)
CC(=O)[C@@H]1CC[C@@H](Sc2ccc3ccncc3c2)CN1  0
CC(=O)[C@@H]1CC[C@H](Sc2ccc3ccncc3c2)CN1   3